Electron affinities of radicals (computed, isolated molecules, 298.15 K, ±2 kJ/mol):

radical: anion, electron affinity (kJ/mol)
CC(=O)[CH]NC(=O)NCC(C)C: CC(=O)[CH-]NC(=O)NCC(C)C, 155
[CH2]C(=O)CNC(=O)NCC(C)C: [CH2-]C(=O)CNC(=O)NCC(C)C, 222
CC(=O)CNC(=O)[N]CC(C)C: CC(=O)CNC(=O)[N-]CC(C)C, 263
C=CC1=CC(SC)=N[N]1: C=Cc1cc(SC)n[n-]1, 266
CC(=O)C[N]C(=O)NCC(C)C: CC(=O)C[N-]C(=O)NCC(C)C, 272